Conformers of FC(F)(F)[C@H]1CCNCNC1 (computed, gas phase, atoms numbered as in the SMILES, hydrogens last, from a machine-learned potential, ±0.4 kJ/mol)

| conformer | shape | energy above the lowest (kJ/mol) |
| --- | --- | --- |
| 1 | F1-C2-C5-C6 53° | 0.00 |
| 2 | F1-C2-C5-C6 179° | 3.15 |
| 3 | F1-C2-C5-C6 -51° | 9.58 |
| 4 | F1-C2-C5-C6 172° | 9.94 |
| 5 | F1-C2-C5-C6 62° | 10.30 |